Calculated positions (Å), relaxed molecules. Atoms in the order of the SMILES, hydrogens last

# C=C[C@@H](CCO)C[C@@H](C=C)C1CC1

33
C=C[C@@H](CCO)C[C@@H](C=C)C1CC1
C -1.017 -3.501 -0.223
C -1.465 -2.249 -0.299
C -0.597 -1.025 -0.340
C -0.859 -0.218 -1.615
C -0.451 -0.957 -2.876
O -0.596 -0.157 -4.042
C -0.851 -0.186 0.919
C 0.098 1.002 1.129
C -0.290 1.735 2.379
C -0.703 3.000 2.420
C 1.542 0.554 1.216
C 2.407 0.523 -0.012
C 2.635 1.567 1.047
H -1.694 -4.341 -0.180
H 0.044 -3.714 -0.202
H -2.537 -2.070 -0.318
H 0.447 -1.349 -0.340
H -1.924 0.034 -1.664
H -0.312 0.724 -1.587
H 0.607 -1.214 -2.826
H -1.011 -1.890 -2.973
H -1.526 0.043 -4.151
H -0.770 -0.841 1.792
H -1.881 0.181 0.901
H 0.007 1.701 0.292
H -0.217 1.169 3.303
H -0.785 3.590 1.515
H -0.967 3.479 3.350
H 1.723 -0.226 1.947
H 3.134 -0.270 -0.107
H 1.966 0.846 -0.944
H 2.331 2.580 0.827
H 3.514 1.480 1.665

# C#CC/N=C\C=C\C(=O)O

17
C#CC/N=C\C=C\C(=O)O
C 0.122 1.799 -2.682
C 0.563 0.698 -2.470
C 1.099 -0.632 -2.179
N 2.018 -0.624 -1.033
C 1.520 -0.480 0.133
C 0.115 -0.301 0.497
C -0.253 -0.200 1.781
C -1.676 -0.020 2.139
O -2.593 0.051 1.362
O -1.837 0.055 3.476
H -0.267 2.767 -2.876
H 0.274 -1.329 -2.019
H 1.660 -0.987 -3.040
H 2.224 -0.489 0.962
H -0.648 -0.234 -0.268
H 0.465 -0.245 2.587
H -2.784 0.169 3.629

# N#C[C@@H](CCc1ccccc1)C(=O)O

25
N#C[C@@H](CCc1ccccc1)C(=O)O
N -1.112 1.122 3.022
C -0.214 0.805 2.366
C 0.874 0.408 1.471
C 0.995 1.383 0.283
C -0.302 1.493 -0.522
C -0.771 0.163 -1.048
C -0.110 -0.449 -2.114
C -0.509 -1.696 -2.576
C -1.577 -2.354 -1.972
C -2.242 -1.755 -0.908
C -1.840 -0.503 -0.450
C 2.216 0.319 2.167
O 3.098 -0.412 1.807
O 2.333 1.191 3.179
H 0.652 -0.587 1.085
H 1.282 2.366 0.658
H 1.802 1.012 -0.350
H -0.127 2.181 -1.350
H -1.079 1.935 0.104
H 0.719 0.060 -2.591
H 0.009 -2.154 -3.406
H -1.890 -3.325 -2.329
H -3.073 -2.258 -0.436
H -2.360 -0.039 0.379
H 3.227 1.091 3.531